Distorted molecules: calculated positions (Å) and forces (eV/Å, ±0.009); atoms in the order of the SMILES, hydrogens last

**NC[C@H](NOC(F)(F)F)C(=O)O**

Energy above the relaxed shape: 1.333 eV

19
positions, forces
N -0.859 1.141 -1.932 -1.944 0.569 -2.486
C -0.547 0.896 -0.594 6.329 1.890 0.939
C 0.348 -0.356 -0.426 2.383 3.948 -0.652
N 0.745 -0.575 0.957 -2.039 0.396 -0.776
O -0.387 -1.370 1.461 0.876 0.127 -1.452
C -0.763 -0.869 2.611 0.633 -1.245 2.895
F -1.329 0.307 2.623 1.003 1.798 -0.501
F -1.699 -1.631 3.087 -1.278 -1.851 0.367
F 0.265 -0.976 3.530 -0.755 1.169 -0.874
C 1.755 -0.136 -1.219 -1.305 -2.547 1.170
O 2.685 -0.751 -0.751 0.411 0.884 -0.484
O 1.696 0.413 -2.413 -1.695 0.845 0.574
H -1.205 2.103 -2.075 0.629 -0.587 0.203
H -1.681 0.597 -2.203 0.472 -0.184 -0.167
H 0.161 1.799 -0.274 -1.450 -1.733 -0.333
H -1.271 0.877 0.081 -3.578 -0.108 2.678
H -0.129 -1.131 -0.907 -0.909 -2.342 -0.740
H 1.504 -1.214 0.905 0.834 -0.840 0.250
H 0.704 0.744 -2.440 1.383 -0.187 -0.613

**COC[C@H]1C=CC=CC1=O**

Energy above the relaxed shape: 1.044 eV

20
positions, forces
C -0.028 1.093 -2.994 6.385 2.660 -4.332
O 0.676 0.552 -1.962 -1.122 -0.755 1.282
C -0.339 0.019 -1.143 0.197 -0.603 1.098
C 0.325 -0.616 0.076 -0.081 -0.090 0.114
C 1.051 0.407 0.891 -0.005 -0.014 -0.043
C 0.828 0.564 2.202 0.000 0.016 0.059
C -0.140 -0.268 2.901 -0.017 -0.018 -0.027
C -0.863 -1.214 2.268 0.020 0.040 0.019
C -0.706 -1.447 0.831 0.032 0.000 0.025
O -1.373 -2.280 0.242 -0.003 0.005 -0.015
H -0.444 0.451 -3.702 -1.322 -1.411 -0.498
H 0.972 1.525 -3.706 -2.729 -0.905 1.454
H -0.506 2.008 -2.845 -1.428 1.096 0.880
H -1.028 0.812 -0.824 0.044 -0.016 -0.008
H -0.912 -0.746 -1.674 0.039 0.007 0.004
H 1.057 -1.329 -0.318 -0.010 -0.001 -0.008
H 1.764 1.026 0.367 0.016 0.012 0.003
H 1.365 1.314 2.766 -0.005 -0.008 -0.012
H -0.280 -0.110 3.962 0.005 -0.003 -0.005
H -1.587 -1.828 2.783 -0.015 -0.013 0.009

**CC(=O)CC(=O)/C=C\Oc1ccccc1**

Energy above the relaxed shape: 0.576 eV

27
positions, forces
C -0.521 -1.873 1.717 1.321 0.659 -0.505
C -0.178 -0.433 2.086 1.697 0.504 0.098
O 0.989 -0.033 2.194 -1.977 -0.753 -0.223
C -1.369 0.487 2.348 0.752 -0.939 1.184
C -1.016 1.946 2.397 0.371 -1.572 -2.311
O -1.153 2.563 3.394 -0.327 1.646 2.497
C -0.483 2.575 1.189 0.748 1.034 -1.530
C -0.313 2.032 -0.056 0.377 1.953 1.475
O -0.686 0.802 -0.368 -0.982 -0.827 0.475
C 0.085 0.119 -1.256 -1.069 -0.554 -0.703
C 1.443 0.138 -1.166 2.978 -0.005 -0.840
C 2.251 -0.562 -2.124 -4.232 -0.090 1.095
C 1.562 -1.389 -3.024 2.768 0.412 -0.641
C 0.218 -1.407 -3.094 -3.954 -0.188 0.127
C -0.597 -0.643 -2.195 2.139 -0.929 -0.872
H -0.991 -1.863 0.733 -0.060 -0.012 -0.004
H 0.424 -2.455 1.648 -0.805 0.294 0.237
H -1.226 -2.267 2.421 -0.264 -0.391 0.395
H -2.101 0.253 1.612 -0.784 -0.024 -0.523
H -1.734 0.196 3.356 -0.028 0.224 -0.577
H -0.153 3.636 1.326 -0.446 -1.104 -0.226
H 0.118 2.604 -0.887 -0.054 -0.120 0.408
H 1.949 0.725 -0.396 -0.342 -0.170 -0.152
H 3.276 -0.573 -2.079 2.172 0.175 0.162
H 2.157 -1.938 -3.758 -0.290 0.010 0.280
H -0.334 -2.043 -3.836 0.827 0.674 0.745
H -1.660 -0.692 -2.211 -0.532 0.092 -0.070